Dumbbell cut from silicon carbide, C17H50Si17, heated, 1.5 ps at each temperature, calculated:

{"temperature (K)": "300", "bonds left from before heating": "100%", "pieces": "1", "outcome": "holds its shape"}
{"temperature (K)": "700", "bonds left from before heating": "100%", "pieces": "1", "outcome": "holds its shape"}
{"temperature (K)": "1100", "bonds left from before heating": "100%", "pieces": "1", "outcome": "holds its shape"}
{"temperature (K)": "1600", "bonds left from before heating": "100%", "pieces": "1", "outcome": "holds its shape"}
{"temperature (K)": "2200", "bonds left from before heating": "100%", "pieces": "1", "outcome": "bends but holds"}


Mushroom cut from gallium nitride, Ga10N10, heated, 1.5 ps at each temperature:

| temperature (K) | bonds left from before heating | pieces | outcome |
| --- | --- | --- | --- |
| 300 | 100% | 1 | bends but holds |
| 700 | 92% | 1 | bends but holds |
| 1100 | 92% | 1 | bends but holds |
| 1600 | 92% | 1 | bends but holds |
| 2200 | 65% | 2 | loses its order and sheds a piece |

Pieces at the end of 2200 K: Ga10N8 and N2


Tree cut from silver, Ag24, heated, 1.5 ps at each temperature:

temperature (K)  bonds left from before heating  pieces  outcome
300              100%                            1       bends but holds
700              90%                             1       bends but holds
1100             82%                             1       rearranges
1600             74%                             1       rearranges
2200             58%                             1       loses its order and draws into a ball